Computed torsional energies (gas phase, the rest relaxed at each angle, atoms numbered as in the SMILES, hydrogens last, ±0.1 kcal/mol)

C1C[C@@H](C2CC2)O1

C2-C3-C4-C5 angle (degrees),energy (kcal/mol)
0,3.3
30,2.8
60,0.0
90,1.1
120,3.5
150,2.5
180,0.3
210,0.7
240,3.4
270,3.7
300,1.8
330,1.2

C[S@@](=O)CF

C1-S2-C4-F5 angle (degrees),energy (kcal/mol)
0,3.1
30,1.8
60,0.0
90,1.2
120,3.1
150,2.1
180,1.2
210,3.8
240,6.5
270,4.3
300,1.0
330,1.4

C[S@@](=O)[C@@H]1CCCC1=O

C1-S2-C4-C5 angle (degrees),energy (kcal/mol)
0,9.3
30,9.7
60,6.1
90,4.2
120,5.2
150,4.1
180,0.7
210,0.9
240,3.2
270,1.6
300,0.5
330,4.3

CC(=C=O)OC(F)(F)F

C1-C2-O5-C6 angle (degrees),energy (kcal/mol)
0,5.1
30,3.4
60,1.2
90,0.0
120,0.6
150,2.3
180,3.1
210,2.3
240,0.6
270,0.0
300,1.2
330,3.4

C#Cc1cc(CF)n[nH]1

C4-C5-C6-F7 angle (degrees),energy (kcal/mol)
0,0.6
30,0.4
60,0.0
90,0.3
120,1.4
150,2.6
180,3.1
210,2.6
240,1.4
270,0.3
300,0.0
330,0.4